Computed conformers of C#COc1n[nH]nc1S(=O)(=O)CO[C@H](C)C=O (isolated molecules, atoms numbered as in the SMILES, hydrogens last, from a machine-learned potential, ±0.4 kJ/mol)

conformer	shape	ΔE (kJ/mol)
1	C2-O3-C4-N5 -2°; N7-C8-S9-O10 139°; C8-S9-C12-O13 57°; S9-C12-O13-C14 87°; C12-O13-C14-C15 -156°	0.0
2	C2-O3-C4-N5 -3°; N7-C8-S9-O10 -114°; C8-S9-C12-O13 -53°; S9-C12-O13-C14 -70°; C12-O13-C14-C15 -132°	2.3
3	C2-O3-C4-N5 0°; N7-C8-S9-O10 -133°; C8-S9-C12-O13 -44°; S9-C12-O13-C14 -78°; C12-O13-C14-C15 -98°	3.1
4	C2-O3-C4-N5 -2°; N7-C8-S9-O10 -124°; C8-S9-C12-O13 -47°; S9-C12-O13-C14 -75°; C12-O13-C14-C15 -109°	3.1
5	C2-O3-C4-N5 1°; N7-C8-S9-O10 -32°; C8-S9-C12-O13 -176°; S9-C12-O13-C14 88°; C12-O13-C14-C15 -168°	5.3